# Calculated isomers (isolated molecules, 298.15 K, from a machine-learned potential, ±1.2 kJ/mol)

## C2BrClN2S

isomer,enthalpy above the lowest of these (kJ/mol)
Clc1nc(Br)ns1,0
Clc1nnc(Br)s1,75

## C6H5N3O3

isomer,enthalpy above the lowest of these (kJ/mol)
O=[N+]([O-])c1ccncc1/C=N/O,0
O=[N+]([O-])c1ccncc1/C=N\O,7

## C12H14O3

isomer,enthalpy above the lowest of these (kJ/mol)
CC(=O)O/C=C\c1cccc(CCO)c1,0
CC(=O)O/C=C/c1cccc(CCO)c1,4

## C18H25NOS

isomer,enthalpy above the lowest of these (kJ/mol)
c1cc2c(s1)[C@H](CC[C@H]1CC[C@]34CCO[C@H]3NC[C@H]14)CC2,0
c1cc2c(s1)[C@H](CC[C@H]1CC[C@@]34CCO[C@@H]3NC[C@@H]14)CC2,11
c1cc2c(s1)[C@H](CC[C@H]1CC[C@]34CCO[C@@H]3NC[C@H]14)CC2,85